## Bond strengths (computed, isolated molecules, 298.15 K, ±0.5 kcal/mol)

### CC(=O)CC(=O)CC(O)C(F)(F)F

| bond | radicals formed | bond dissociation enthalpy (kcal/mol) |
| --- | --- | --- |
| C-C | [CH3] (methyl radical) + O=[C]CC(=O)CC(O)C(F)(F)F | 85.8 |
| C-C | C[C]=O (acetyl radical) + [CH2]C(=O)CC(O)C(F)(F)F | 76.6 |
| C-C | [CH2]C(C)=O + O=[C]CC(O)C(F)(F)F | 79.6 |
| C-C | CC(=O)C[C]=O + [CH2]C(O)C(F)(F)F | 86.6 |
| C-C | [CH2]C(=O)CC(C)=O + O[CH]C(F)(F)F | 82.9 |
| C-O | CC(=O)CC(=O)C[CH]C(F)(F)F + [OH] (hydroxyl radical) | 96.8 |
| C-C | CC(=O)CC(=O)C[CH]O + F[C](F)F | 94.2 |
| C-F | CC(=O)CC(=O)CC(O)[C](F)F + [F] (fluorine atom) | 127.7 |
| C-H | [CH2]C(=O)CC(=O)CC(O)C(F)(F)F + [H] (hydrogen atom) | 96.8 |
| C-H | CC(=O)[CH]C(=O)CC(O)C(F)(F)F + [H] (hydrogen atom) | 93.0 |
| C-H | CC(=O)CC(=O)[CH]C(O)C(F)(F)F + [H] (hydrogen atom) | 94.8 |
| C-H | CC(=O)CC(=O)C[C](O)C(F)(F)F + [H] (hydrogen atom) | 95.0 |
| O-H | CC(=O)CC(=O)CC([O])C(F)(F)F + [H] (hydrogen atom) | 109.4 |

### C=NCCOC

| bond | radicals formed | bond dissociation enthalpy (kcal/mol) |
| --- | --- | --- |
| C-N | C=[N] + [CH2]COC | 74.2 |
| C-C | [CH2]N=C + [CH2]OC | 74.7 |
| C-O | [CH2]CN=C + C[O] (methoxy radical) | 86.3 |
| C-O | C=NCC[O] + [CH3] (methyl radical) | 83.7 |
| C-H | [CH]=NCCOC + [H] (hydrogen atom) | 97.6 |
| C-H | C=N[CH]COC + [H] (hydrogen atom) | 87.0 |
| C-H | C=NC[CH]OC + [H] (hydrogen atom) | 96.2 |
| C-H | [CH2]OCCN=C + [H] (hydrogen atom) | 96.2 |

### COc1cc(C(C)C)on1

| bond | radicals formed | bond dissociation enthalpy (kcal/mol) |
| --- | --- | --- |
| C-O | [CH3] (methyl radical) + CC(C)c1cc([O])no1 | 69.6 |
| C-O | C[O] (methoxy radical) + CC(C)c1c[c]no1 | 107.8 |
| C-C | COc1c[c]on1 + C[CH]C (isopropyl radical) | 109.8 |
| C-C | C[CH]c1cc(OC)no1 + [CH3] (methyl radical) | 76.5 |
| C-H | [CH2]Oc1cc(C(C)C)on1 + [H] (hydrogen atom) | 99.5 |
| C-H | COc1[c]c(C(C)C)on1 + [H] (hydrogen atom) | 122.1 |
| C-H | COc1cc([C](C)C)on1 + [H] (hydrogen atom) | 84.8 |
| C-H | [CH2]C(C)c1cc(OC)no1 + [H] (hydrogen atom) | 102.1 |